**Conformers of C[C@H](c1nccnn1)[C@@]1(C(F)F)CNc2ccc(Br)cc21 (computed, gas phase, atoms numbered as in the SMILES, hydrogens last, machine-learned potential, ±0.1 kcal/mol)**

conformer: shape | ΔE (kcal/mol)
1: C1-C2-C3-N4 -63°; C1-C2-C9-C10 -83°; C2-C9-C10-F11 61° | 0.00
2: C1-C2-C3-N4 -23°; C1-C2-C9-C10 -166°; C2-C9-C10-F11 -178° | 0.69
3: C1-C2-C3-N4 128°; C1-C2-C9-C10 -62°; C2-C9-C10-F11 -171° | 0.83
4: C1-C2-C3-N4 -36°; C1-C2-C9-C10 -49°; C2-C9-C10-F11 -53° | 1.21
5: C1-C2-C3-N4 -37°; C1-C2-C9-C10 75°; C2-C9-C10-F11 -166° | 1.68